## Computed conformers of CC#CC(O)(O)COc1ccccc1 (isolated molecules, atoms numbered as in the SMILES, hydrogens last, ±0.1 kcal/mol)

{"conformer": "1", "shape": "C3-C4-O5-H18 -168°; C3-C4-O6-H19 -61°; C3-C4-C7-O8 170°; C4-C7-O8-C9 -179°; C7-O8-C9-C10 -180°", "relative_energy_kcal_per_mol": 0.00}
{"conformer": "2", "shape": "C3-C4-O5-H18 165°; C3-C4-O6-H19 64°; C3-C4-C7-O8 -167°; C4-C7-O8-C9 -107°; C7-O8-C9-C10 -157°", "relative_energy_kcal_per_mol": 0.31}
{"conformer": "3", "shape": "C3-C4-O5-H18 -64°; C3-C4-O6-H19 -165°; C3-C4-C7-O8 165°; C4-C7-O8-C9 107°; C7-O8-C9-C10 -24°", "relative_energy_kcal_per_mol": 0.32}
{"conformer": "4", "shape": "C3-C4-O5-H18 68°; C3-C4-O6-H19 53°; C3-C4-C7-O8 -67°; C4-C7-O8-C9 -178°; C7-O8-C9-C10 -1°", "relative_energy_kcal_per_mol": 0.92}
{"conformer": "5", "shape": "C3-C4-O5-H18 -166°; C3-C4-O6-H19 166°; C3-C4-C7-O8 180°; C4-C7-O8-C9 180°; C7-O8-C9-C10 0°", "relative_energy_kcal_per_mol": 1.29}